Computed deprotonation enthalpies of OC1CC=CCC1 (isolated molecules, 298.15 K, ±1.8 kJ/mol)

| ion formed | atom | deprotonation enthalpy (kJ/mol) |
| --- | --- | --- |
| [O-]C1CC=CCC1 | O | 1565.7 |